## Conformers, computed (isolated molecules, atoms numbered as in the SMILES, hydrogens last, ±0.1 kcal/mol)

### N#C[C@@]1(C(F)F)CSCc2c(Cl)nsc21

| conformer | shape | ΔE (kcal/mol) |
| --- | --- | --- |
| 1 | C2-C3-C4-F5 -58° | 0.00 |
| 2 | C2-C3-C4-F5 -61° | 1.42 |
| 3 | C2-C3-C4-F5 -174° | 3.17 |

### N#C[C@@]1(C(N)=O)CCC[C@@H](C(N)=O)CN1

| conformer | shape | ΔE (kcal/mol) |
| --- | --- | --- |
| 1 | C2-C3-C4-N5 41°; C3-C4-N5-H16 -177°; C9-C10-C11-N12 107°; C10-C11-N12-H25 -9°; hydrogen bond N12-H···N15 2.01 Å | 0.00 |
| 2 | C2-C3-C4-N5 -133°; C3-C4-N5-H16 -177°; C9-C10-C11-N12 -120°; C10-C11-N12-H25 177° | 0.20 |
| 3 | C2-C3-C4-N5 -143°; C3-C4-N5-H16 -175°; C9-C10-C11-N12 -130°; C10-C11-N12-H25 8° | 1.75 |
| 4 | C2-C3-C4-N5 72°; C3-C4-N5-H16 -170°; C9-C10-C11-N12 -157°; C10-C11-N12-H25 13° | 1.92 |

### N#C[C@@]1(C(N)=O)OC[C@]1(Cl)CC(=O)c1nn[nH]c1B(O)OC(=O)O

| conformer | shape | ΔE (kcal/mol) |
| --- | --- | --- |
| 1 | C2-C3-C4-N5 125°; C3-C4-N5-H25 -10°; C8-C9-C11-C12 91°; C9-C11-C12-O13 122°; C11-C12-C14-N15 -15°; hydrogen bond O20-H···O23 1.89 Å | 0.00 |
| 2 | C2-C3-C4-N5 122°; C3-C4-N5-H25 -177°; C8-C9-C11-C12 70°; C9-C11-C12-O13 -70°; C11-C12-C14-N15 22°; hydrogen bond O20-H···O23 1.87 Å | 0.87 |
| 3 | C2-C3-C4-N5 104°; C3-C4-N5-H25 21°; C8-C9-C11-C12 -43°; C9-C11-C12-O13 -101°; C11-C12-C14-N15 24°; hydrogen bond O20-H···O23 1.89 Å | 1.55 |
| 4 | C2-C3-C4-N5 100°; C3-C4-N5-H25 19°; C8-C9-C11-C12 -47°; C9-C11-C12-O13 6°; C11-C12-C14-N15 2° | 2.90 |
| 5 | C2-C3-C4-N5 125°; C3-C4-N5-H25 -10°; C8-C9-C11-C12 62°; C9-C11-C12-O13 -16°; C11-C12-C14-N15 -18°; hydrogen bond N17-H···O23 2.06 Å | 3.90 |

### N#C[C@]1([C@@H](N)CCO)C[C@@H](NO)C1

| conformer | shape | ΔE (kcal/mol) |
| --- | --- | --- |
| 1 | C2-C3-C4-N5 -62°; C3-C4-N5-H15 -58°; C3-C4-C6-C7 168°; C4-C6-C7-O8 68°; C6-C7-O8-H21 -46°; hydrogen bond O8-H···N5 2.02 Å | 0.00 |
| 2 | C2-C3-C4-N5 -175°; C3-C4-N5-H15 92°; C3-C4-C6-C7 -55°; C4-C6-C7-O8 -63°; C6-C7-O8-H21 -180°; hydrogen bond N5-H···O8 2.12 Å; hydrogen bond N11-H···N5 2.24 Å | 1.09 |
| 3 | C2-C3-C4-N5 171°; C3-C4-N5-H15 -64°; C3-C4-C6-C7 172°; C4-C6-C7-O8 70°; C6-C7-O8-H21 -49°; hydrogen bond O8-H···N5 2.02 Å | 1.64 |
| 4 | C2-C3-C4-N5 54°; C3-C4-N5-H15 -59°; C3-C4-C6-C7 169°; C4-C6-C7-O8 70°; C6-C7-O8-H21 -47°; hydrogen bond O8-H···N5 2.00 Å | 1.70 |
| 5 | C2-C3-C4-N5 -176°; C3-C4-N5-H15 92°; C3-C4-C6-C7 -54°; C4-C6-C7-O8 -60°; C6-C7-O8-H21 179°; hydrogen bond N5-H···O8 2.13 Å | 2.20 |